# Computed enthalpies of isomers of C13H19N5O3S (gas phase, 298.15 K, ±0.3 kcal/mol)

isomer	relative enthalpy (kcal/mol)
CC(=O)[C@H]1C[C@H](/C=N\O)[C@]2(OCc3nn[nH]n3)CCS[C@H]2C1	0.7
CC(=O)[C@H]1C[C@H](/C=N\O)[C@]2(OCc3nn[nH]n3)CCS[C@@H]2C1	0.0
CC(=O)[C@H]1C[C@@H](/C=N\O)[C@@]2(OCc3nn[nH]n3)CCS[C@H]2C1	1.0
CC(=O)[C@@H]1C[C@H](/C=N/O)[C@]2(OCc3nn[nH]n3)CCS[C@H]2C1	1.8